Calculated geometry and vibrations (gas phase, Å, at the energy minimum)

COCC/N=C(\CC(F)F)OC, C7H13F2NO2:

25
COCC/N=C(\CC(F)F)OC
C 1.71 -1.86 1.96
O 1.26 -1.89 0.61
F -1.10 -2.65 -2.69
H -1.50 2.78 0.40
C -1.26 0.69 0.85
H 2.47 -2.62 2.03
H -0.25 -3.37 -1.04
H 1.10 2.97 -2.07
H -0.10 3.95 -1.21
H 0.00 2.37 1.26
H 1.37 3.41 -0.37
H -1.91 0.33 0.04
C -0.82 -2.50 -1.37
C 0.62 3.13 -1.11
N -0.20 -0.24 1.18
H 0.88 -2.08 2.64
C -0.70 2.04 0.48
H -0.74 -0.38 -1.49
F -2.01 -2.50 -0.71
C -0.11 -1.19 -1.14
C 0.27 -1.02 0.30
H 2.11 -0.88 2.21
H 0.81 -1.20 -1.73
H -1.88 0.81 1.73
O -0.03 1.93 -0.76

Frequencies (harmonic, cm-1): 19, 44, 63, 64, 96, 113, 159, 186, 204, 224, 250, 281, 337, 383, 395, 453, 485, 558, 565, 631, 688, 828, 874, 898, 948, 1024, 1055, 1099, 1111, 1125, 1133, 1150, 1173, 1185, 1190, 1224, 1230, 1237, 1264, 1293, 1318, 1338, 1383, 1407, 1421, 1432, 1472, 1479, 1481, 1490, 1500, 1508, 1510, 1522, 1525, 1749, 2986, 2998, 3026, 3044, 3054, 3058, 3091, 3095, 3120, 3136, 3140, 3168, 3172
Zero-point energy: 543 kJ/mol
Entropy at 298.15 K (vibrations below 60 cm^-1 counted as 60): 491.5 J/(mol K)
Rotational constants (GHz): 1.005, 0.584, 0.461

CC(=O)C[C@H]1CC[C@@H](C)C1, C9H16O:

26
CC(=O)C[C@H]1CC[C@@H](C)C1
C 1.12 -1.29 1.40
C -0.31 -0.85 1.07
H 2.00 0.66 1.49
H -1.84 2.97 -2.33
H 1.32 -2.21 0.85
H 2.97 -0.47 0.57
H 0.77 -2.33 3.27
H -0.58 -0.01 1.72
H -2.36 2.05 -3.76
H -3.24 1.91 -2.21
C 1.39 -1.52 2.87
H -2.32 0.07 -0.59
C 1.18 0.27 -0.49
H 1.17 -0.62 3.44
H -0.24 -1.26 -1.03
C -1.34 0.90 -2.26
C -2.26 2.02 -2.68
C -0.22 -0.38 -0.38
O -0.63 0.33 -3.06
H -1.33 1.46 -0.21
H 1.10 1.36 -0.53
H 2.43 -1.78 3.05
C -1.35 0.54 -0.80
C 1.95 -0.16 0.78
H 1.68 -0.04 -1.40
H -1.05 -1.63 1.22

Frequencies (harmonic, cm-1): 31, 51, 72, 102, 113, 183, 232, 254, 314, 352, 421, 433, 472, 526, 577, 651, 784, 811, 835, 870, 873, 932, 937, 959, 974, 1009, 1026, 1041, 1093, 1106, 1146, 1168, 1189, 1205, 1226, 1256, 1271, 1282, 1311, 1317, 1341, 1355, 1361, 1392, 1397, 1413, 1418, 1454, 1474, 1487, 1490, 1495, 1503, 1506, 1517, 1774, 3000, 3009, 3013, 3027, 3030, 3042, 3042, 3046, 3058, 3082, 3089, 3100, 3107, 3113, 3117, 3161
Zero-point energy: 615 kJ/mol
Entropy at 298.15 K (vibrations below 60 cm^-1 counted as 60): 439.2 J/(mol K)
Rotational constants (GHz): 3.591, 0.605, 0.566

CS(=O)(=O)c1ccc(OC(F)(F)F)c2nnc(N)c([N+](=O)[O-])c12, C10H7F3N4O5S:

30
CS(=O)(=O)c1ccc(OC(F)(F)F)c2nnc(N)c([N+](=O)[O-])c12
C -1.39 0.73 1.86
N -1.08 -2.49 -1.57
H 1.95 3.43 0.38
O 1.66 0.98 -2.37
O 2.66 1.39 2.05
H 1.56 -2.59 -3.36
F -4.29 0.79 2.12
C -1.12 -0.85 0.04
C -1.88 -0.30 1.11
H -1.94 1.16 2.68
H 2.31 2.64 -1.19
F -3.38 -0.60 3.49
C 0.12 -2.01 -2.03
C 0.70 -0.88 -1.47
N 0.59 -2.68 -3.10
O -3.09 -0.91 1.30
F -5.00 -1.24 2.23
O 2.60 -0.93 -2.78
C -0.09 1.18 1.59
C 2.57 2.72 -0.14
C 0.14 -0.30 -0.32
H 0.07 -3.50 -3.36
N 1.75 -0.23 -2.24
C 0.68 0.70 0.55
H 3.62 2.98 -0.02
N -1.69 -1.90 -0.61
O 3.15 0.16 -0.05
H 0.36 1.89 2.27
C -3.93 -0.49 2.28
S 2.40 1.15 0.66

Frequencies (harmonic, cm-1): 25, 42, 51, 88, 92, 104, 108, 125, 161, 170, 173, 203, 205, 236, 252, 288, 302, 326, 348, 354, 377, 410, 415, 444, 450, 485, 506, 517, 545, 557, 560, 573, 589, 596, 625, 654, 692, 701, 736, 768, 777, 782, 807, 822, 847, 876, 927, 959, 971, 982, 986, 1029, 1133, 1141, 1175, 1183, 1198, 1224, 1242, 1272, 1303, 1333, 1353, 1364, 1375, 1377, 1391, 1430, 1454, 1467, 1485, 1509, 1562, 1595, 1624, 1647, 1659, 3067, 3164, 3207, 3213, 3251, 3596, 3732
Zero-point energy: 498 kJ/mol
Entropy at 298.15 K (vibrations below 60 cm^-1 counted as 60): 603.4 J/(mol K)
Rotational constants (GHz): 0.392, 0.169, 0.127

CN(C)Cc1cccc(OS(C)(=O)=O)c1, C10H15NO3S:

30
CN(C)Cc1cccc(OS(C)(=O)=O)c1
H 0.89 3.07 0.47
C 1.66 -0.32 -1.14
H 0.67 -1.20 0.54
H -0.97 -0.43 3.97
C -1.72 0.02 3.34
H -2.55 1.71 1.44
H -0.82 -1.53 -1.78
H -1.07 -2.75 -3.06
H -1.85 0.79 0.10
S 1.14 -2.09 -2.94
O 1.78 -3.31 -3.31
N -1.21 0.15 1.98
C 0.70 0.95 0.66
C -0.43 -2.44 -2.24
H -2.60 -0.62 3.33
H 2.61 0.76 -2.72
C 2.09 0.83 -1.78
C -0.02 0.99 1.98
H 0.65 0.61 2.76
C 1.11 2.11 0.02
H -2.01 0.99 3.77
H -3.10 0.06 1.11
H -0.26 2.03 2.23
H 2.12 2.97 -1.68
C 0.98 -0.28 0.07
O 1.97 -1.58 -1.67
C -2.23 0.71 1.11
H -0.32 -3.23 -1.51
O 1.00 -1.02 -3.87
C 1.81 2.05 -1.19

Frequencies (harmonic, cm-1): 21, 32, 49, 73, 105, 113, 213, 223, 247, 255, 267, 280, 300, 337, 342, 370, 387, 421, 449, 464, 520, 542, 546, 609, 654, 704, 726, 785, 811, 841, 871, 908, 928, 973, 988, 990, 995, 1006, 1021, 1062, 1069, 1107, 1122, 1155, 1178, 1182, 1214, 1217, 1264, 1282, 1308, 1330, 1339, 1363, 1401, 1431, 1442, 1465, 1468, 1468, 1479, 1492, 1494, 1507, 1507, 1519, 1523, 1635, 1658, 2929, 2942, 2947, 3055, 3068, 3078, 3080, 3126, 3128, 3172, 3180, 3184, 3199, 3202, 3229
Zero-point energy: 643 kJ/mol
Entropy at 298.15 K (vibrations below 60 cm^-1 counted as 60): 516.2 J/(mol K)
Rotational constants (GHz): 0.940, 0.310, 0.260